Reaction thermochemistry (computed, isolated molecules, 298.15 K, ±0.04 eV)

reaction,ΔH (eV)
NCC(CO)NC(=O)c1ccccc1 + ClCl (chlorine) = NCC(CO)NC(=O)c1ccccc1Cl + Cl (hydrogen chloride),-1.155
O=C(NCBr)c1cccc(-c2ccccc2)c1 + ClCl (chlorine) = O=C(NCBr)c1cc(-c2ccccc2)ccc1Cl + Cl (hydrogen chloride),-1.159